Proton affinities of NCC(C=O)C[SiH3] (computed, gas phase, 298.15 K, machine-learned potential, ±0.019 eV)

ion formed	atom	proton affinity (eV)
[NH3+]CC(C=O)C[SiH3]	N	9.626